**Calculated bond strengths (isolated molecules, 298.15 K, from a machine-learned potential, ±0.02 eV)**

**CC(=CS(C)=O)CF**

bond	radicals formed	bond dissociation enthalpy (eV)
C-S	CC(=C[S]=O)CF + [CH3] (methyl radical)	2.178
C-S	[CH]=C(C)CF + C[S]=O	2.760
C-H	CC([CH]F)=CS(C)=O + [H] (hydrogen atom)	3.680
C-H	[CH2]C(=CS(C)=O)CF + [H] (hydrogen atom)	3.812
C-C	C[C]=CS(C)=O + [CH2]F	4.162
C-F	[CH2]C(C)=CS(C)=O + [F] (fluorine atom)	4.251
C-C	[CH3] (methyl radical) + CS(=O)C=[C]CF	4.268
C-H	[CH2]S(=O)C=C(C)CF + [H] (hydrogen atom)	4.409
C-H	CC(=[C]S(C)=O)CF + [H] (hydrogen atom)	4.643

**CC(=CS)c1ccc(N)cc1**

bond	radicals formed	bond dissociation enthalpy (eV)
S-H	CC(=C[S])c1ccc(N)cc1 + [H] (hydrogen atom)	3.258
C-H	[CH2]C(=CS)c1ccc(N)cc1 + [H] (hydrogen atom)	3.711
C-S	[CH]=C(C)c1ccc(N)cc1 + [SH] (sulfanyl radical)	3.780
N-H	CC(=CS)c1ccc([NH])cc1 + [H] (hydrogen atom)	3.848
C-C	[CH3] (methyl radical) + Nc1ccc([C]=CS)cc1	4.016
C-H	CC(=[C]S)c1ccc(N)cc1 + [H] (hydrogen atom)	4.507
C-N	CC(=CS)c1cc[c]cc1 + [NH2] (amino radical)	4.525
C-H	CC(=CS)c1[c]cc(N)cc1 + [H] (hydrogen atom)	4.830
C-H	CC(=CS)c1c[c]c(N)cc1 + [H] (hydrogen atom)	4.899
C-C	C[C]=CS + Nc1cc[c]cc1	4.955

**CC(=C[N+](=O)[O-])S(C)=O**

bond	radicals formed	bond dissociation enthalpy (eV)
C-S	CC(=C[N+](=O)[O-])[S]=O + [CH3] (methyl radical)	2.190
C-S	C[C]=C[N+](=O)[O-] + C[S]=O	2.604
C-N	[CH]=C(C)S(C)=O + O=[N+][O-]	2.968
C-H	[CH2]C(=C[N+](=O)[O-])S(C)=O + [H] (hydrogen atom)	3.788
C-H	[CH2]S(=O)C(C)=C[N+](=O)[O-] + [H] (hydrogen atom)	4.421
C-C	[CH3] (methyl radical) + CS(=O)[C]=C[N+](=O)[O-]	4.502
C-H	CC(=[C][N+](=O)[O-])S(C)=O + [H] (hydrogen atom)	4.929

**CC(=Cc1ccc(C#N)cc1)C1CO1**

bond	radicals formed	bond dissociation enthalpy (eV)
C-H	[CH2]C(=Cc1ccc(C#N)cc1)C1CO1 + [H] (hydrogen atom)	3.701
C-H	CC(=Cc1ccc(C#N)cc1)[C]1CO1 + [H] (hydrogen atom)	3.873
C-C	[CH3] (methyl radical) + N#Cc1ccc(C=[C]C2CO2)cc1	4.289
C-H	CC(=[C]c1ccc(C#N)cc1)C1CO1 + [H] (hydrogen atom)	4.422
C-H	CC(=Cc1ccc(C#N)cc1)C1[CH]O1 + [H] (hydrogen atom)	4.466
C-C	C[C]=Cc1ccc(C#N)cc1 + [CH]1CO1	4.475
C-H	CC(=Cc1[c]cc(C#N)cc1)C1CO1 + [H] (hydrogen atom)	4.922
C-H	CC(=Cc1c[c]c(C#N)cc1)C1CO1 + [H] (hydrogen atom)	4.956
C-C	[CH]=C(C)C1CO1 + N#Cc1cc[c]cc1	5.055
C-C	CC(=Cc1cc[c]cc1)C1CO1 + [C]#N	5.819

**CC(=Cc1ccc(C)cc1)[N+](=O)[O-]**

bond	radicals formed	bond dissociation enthalpy (eV)
C-N	C[C]=Cc1ccc(C)cc1 + O=[N+][O-]	3.010
C-H	[CH2]C(=Cc1ccc(C)cc1)[N+](=O)[O-] + [H] (hydrogen atom)	3.763
C-H	[CH2]c1ccc(C=C(C)[N+](=O)[O-])cc1 + [H] (hydrogen atom)	3.841
C-C	CC(=Cc1cc[c]cc1)[N+](=O)[O-] + [CH3] (methyl radical)	4.507
C-H	CC(=[C]c1ccc(C)cc1)[N+](=O)[O-] + [H] (hydrogen atom)	4.530
C-C	[CH3] (methyl radical) + Cc1ccc(C=[C][N+](=O)[O-])cc1	4.639
C-H	CC(=Cc1[c]cc(C)cc1)[N+](=O)[O-] + [H] (hydrogen atom)	4.808
C-H	CC(=Cc1c[c]c(C)cc1)[N+](=O)[O-] + [H] (hydrogen atom)	4.890
C-C	[CH]=C(C)[N+](=O)[O-] + Cc1cc[c]cc1	5.133

**CC(=Cc1ccc(Cl)cc1)C(C)(C)C**

bond	radicals formed	bond dissociation enthalpy (eV)
C-C	C[C](C)C(C)=Cc1ccc(Cl)cc1 + [CH3] (methyl radical)	3.172
C-H	[CH2]C(=Cc1ccc(Cl)cc1)C(C)(C)C + [H] (hydrogen atom)	3.699
C-C	C[C]=Cc1ccc(Cl)cc1 + C[C](C)C (tert-butyl radical)	3.969
C-C	[CH3] (methyl radical) + CC(C)(C)[C]=Cc1ccc(Cl)cc1	4.115
C-Cl	CC(=Cc1cc[c]cc1)C(C)(C)C + [Cl] (chlorine atom)	4.218
C-H	CC(=[C]c1ccc(Cl)cc1)C(C)(C)C + [H] (hydrogen atom)	4.353
C-H	[CH2]C(C)(C)C(C)=Cc1ccc(Cl)cc1 + [H] (hydrogen atom)	4.423
C-H	CC(=Cc1[c]cc(Cl)cc1)C(C)(C)C + [H] (hydrogen atom)	4.823
C-H	CC(=Cc1c[c]c(Cl)cc1)C(C)(C)C + [H] (hydrogen atom)	4.950
C-C	[CH]=C(C)C(C)(C)C + Clc1cc[c]cc1	5.001

**CC(=Cc1ccc(Cl)cc1)Cc1ccccc1**

bond	radicals formed	bond dissociation enthalpy (eV)
C-H	CC([CH]c1ccccc1)=Cc1ccc(Cl)cc1 + [H] (hydrogen atom)	3.510
C-H	[CH2]C(=Cc1ccc(Cl)cc1)Cc1ccccc1 + [H] (hydrogen atom)	3.702
C-C	C[C]=Cc1ccc(Cl)cc1 + [CH2]c1ccccc1 (benzyl radical)	3.714
C-C	[CH2]C(C)=Cc1ccc(Cl)cc1 + [c]1ccccc1 (phenyl radical)	3.746
C-Cl	CC(=Cc1cc[c]cc1)Cc1ccccc1 + [Cl] (chlorine atom)	4.219
C-C	[CH3] (methyl radical) + Clc1ccc(C=[C]Cc2ccccc2)cc1	4.254
C-H	CC(=[C]c1ccc(Cl)cc1)Cc1ccccc1 + [H] (hydrogen atom)	4.461
C-H	CC(=Cc1[c]cc(Cl)cc1)Cc1ccccc1 + [H] (hydrogen atom)	4.827
C-H	CC(=Cc1ccc(Cl)cc1)Cc1c[c]ccc1 + [H] (hydrogen atom)	4.875
C-H	CC(=Cc1ccc(Cl)cc1)Cc1[c]cccc1 + [H] (hydrogen atom)	4.877
C-H	CC(=Cc1ccc(Cl)cc1)Cc1cc[c]cc1 + [H] (hydrogen atom)	4.898
C-H	CC(=Cc1c[c]c(Cl)cc1)Cc1ccccc1 + [H] (hydrogen atom)	4.954
C-C	[CH]=C(C)Cc1ccccc1 + Clc1cc[c]cc1	5.071

**CC(=Cc1ccc(N)cc1)C(N)=O**

bond	radicals formed	bond dissociation enthalpy (eV)
C-H	[CH2]C(=Cc1ccc(N)cc1)C(N)=O + [H] (hydrogen atom)	3.721
N-H	CC(=Cc1ccc([NH])cc1)C(N)=O + [H] (hydrogen atom)	3.898
C-C	C[C]=Cc1ccc(N)cc1 + N[C]=O	4.131
C-N	CC([C]=O)=Cc1ccc(N)cc1 + [NH2] (amino radical)	4.146
C-C	[CH3] (methyl radical) + NC(=O)[C]=Cc1ccc(N)cc1	4.264
C-H	CC(=[C]c1ccc(N)cc1)C(N)=O + [H] (hydrogen atom)	4.328
C-N	CC(=Cc1cc[c]cc1)C(N)=O + [NH2] (amino radical)	4.545
N-H	CC(=Cc1ccc(N)cc1)C([NH])=O + [H] (hydrogen atom)	4.735
C-H	CC(=Cc1[c]cc(N)cc1)C(N)=O + [H] (hydrogen atom)	4.889
C-H	CC(=Cc1c[c]c(N)cc1)C(N)=O + [H] (hydrogen atom)	4.910
C-C	[CH]=C(C)C(N)=O + Nc1cc[c]cc1	5.014